Bond strengths of COC1CCC(S)CC1 (calculated, isolated molecules, 298.15 K, ±0.02 eV)

bond	radicals formed	bond dissociation enthalpy (eV)
C-S	COC1CC[CH]CC1 + sulfanyl radical, [SH]	3.253
C-O	methyl radical, [CH3] + [O]C1CCC(S)CC1	3.628
C-O	methoxy radical, C[O] + SC1CC[CH]CC1	3.748
S-H	COC1CCC([S])CC1 + hydrogen atom, [H]	3.794
C-H	COC1CC[C](S)CC1 + hydrogen atom, [H]	4.041
C-H	CO[C]1CCC(S)CC1 + hydrogen atom, [H]	4.123
C-H	[CH2]OC1CCC(S)CC1 + hydrogen atom, [H]	4.155
C-H	COC1C[CH]C(S)CC1 + hydrogen atom, [H]	4.283
C-H	COC1[CH]CC(S)CC1 + hydrogen atom, [H]	4.299